Geometry of CN[C@H]1CC[C@@H](C(=O)[C@@H](OC)S(N)(=O)=O)C1, C9H18N2O4S, computed (gas phase, Å, at the energy minimum)

34
CN[C@H]1CC[C@@H](C(=O)[C@@H](OC)S(N)(=O)=O)C1
C -2.29 -2.33 0.93
N -2.10 -0.91 1.16
C -2.74 -0.05 0.17
C -2.48 1.40 0.56
C -0.99 1.60 0.26
C -0.69 0.64 -0.92
C 0.48 -0.26 -0.65
O 0.49 -1.46 -0.83
C 1.78 0.43 -0.18
O 2.32 -0.25 0.90
C 3.05 0.59 1.79
S 2.93 0.42 -1.58
N 3.30 -1.15 -1.82
O 2.17 0.87 -2.71
O 4.12 1.07 -1.16
C -1.99 -0.15 -1.17
H -1.67 -2.65 0.09
H -1.96 -2.88 1.81
H -3.33 -2.60 0.72
H -2.48 -0.67 2.07
H -3.80 -0.28 0.04
H -3.09 2.05 -0.07
H -2.74 1.61 1.60
H -0.41 1.32 1.14
H -0.76 2.64 0.01
H -0.40 1.20 -1.81
H 1.61 1.49 0.03
H 2.40 1.37 2.20
H 3.39 -0.05 2.60
H 3.90 1.04 1.29
H 3.87 -1.50 -1.07
H 2.47 -1.71 -1.95
H -2.58 0.34 -1.94
H -1.79 -1.17 -1.49

Rotational constants (GHz): 0.873, 0.292, 0.285